# Computed electron affinities of radicals (isolated molecules, 298.15 K, ±0.018 eV)

radical	anion	electron affinity (eV)
ClC1=NN=C[N]1	Clc1nnc[n-]1	3.670